Bond lengths and angles (calculated, gas phase, atoms numbered as in the SMILES, hydrogens last):

**CCc1cc(/N=C/c2ccnc(N)c2)cnc1/C=N\O**

bond     length (Å)
C1-C2    1.528
C2-C3    1.505
C3:C4    1.385
C4:C5    1.394
C5-N6    1.403
N6=C7    1.277
C7-C8    1.467
C8:C9    1.397
C9:C10   1.385
C10:N11  1.335
N11:C12  1.337
C12-N13  1.377
C12:C14  1.400
C5:C15   1.392
C15:N16  1.330
N16:C17  1.345
C17-C18  1.464
C18=N19  1.292
N19-O20  1.364
C17:C3   1.411
C14:C8   1.385

angle      value (degrees)
C1-C2-C3   112.1
C2-C3-C4   119.8
C2-C3-C17  122.7
C4-C3-C17  117.4
C3-C4-C5   120.7
C4-C5-N6   119.5
C4-C5-C15  117.7
N6-C5-C15  122.8
C5-N6-C7   118.0
N6-C7-C8   122.0
C7-C8-C9   119.4
C7-C8-C14  121.5
C9-C8-C14  119.1
C8-C9-C10  118.0

**CCc1cc(/N=C\c2ccnc(N)c2)cnc1/C=N\O**

bond     length (Å)
C1-C2    1.529
C2-C3    1.506
C3:C4    1.388
C4:C5    1.392
C5-N6    1.402
N6=C7    1.276
C7-C8    1.481
C8:C9    1.399
C9:C10   1.384
C10:N11  1.335
N11:C12  1.334
C12-N13  1.377
C12:C14  1.403
C5:C15   1.393
C15:N16  1.328
N16:C17  1.347
C17-C18  1.464
C18=N19  1.292
N19-O20  1.365
C17:C3   1.409
C14:C8   1.386

angle      value (degrees)
C1-C2-C3   112.0
C2-C3-C4   119.7
C2-C3-C17  122.7
C4-C3-C17  117.5
C3-C4-C5   120.6
C4-C5-N6   120.2
C4-C5-C15  117.8
N6-C5-C15  121.8
C5-N6-C7   121.7
N6-C7-C8   130.1
C7-C8-C9   117.5
C7-C8-C14  123.9
C9-C8-C14  118.5
C8-C9-C10  118.3

**N#C[C@@H](N)CS**

bond   length (Å)
N1#C2  1.157
C2-C3  1.482
C3-N4  1.450
C3-C5  1.528
C5-S6  1.810

angle     value (degrees)
N1-C2-C3  178.3
C2-C3-N4  113.9
C2-C3-C5  109.4
N4-C3-C5  110.3
C3-C5-S6  113.8

**NC(=O)[C@@H]1S[C@@H](OC(=O)c2cnon2)[C@@H](N)[C@@]1(O)Cl**

bond      length (Å)
N1-C2     1.356
C2=O3     1.213
C2-C4     1.531
C4-S5     1.819
S5-C6     1.813
C6-O7     1.436
O7-C8     1.331
C8=O9     1.204
C8-C10    1.479
C10:C11   1.418
C11:N12   1.300
N12:O13   1.375
O13:N14   1.356
C6-C15    1.530
C15-N16   1.440
C15-C17   1.529
C17-O18   1.375
C17-Cl19  1.818
C17-C4    1.526
N14:C10   1.306

angle      value (degrees)
N1-C2-O3   123.3
N1-C2-C4   114.2
O3-C2-C4   122.5
C2-C4-S5   111.6
C2-C4-C17  109.2
S5-C4-C17  105.6
C4-S5-C6   95.1
S5-C6-O7   112.7
S5-C6-C15  106.9
O7-C6-C15  108.0
C6-O7-C8   115.0
O7-C8-O9   125.4
O7-C8-C10  112.2
O9-C8-C10  122.4

**NC(=O)[C@@H]1S[C@@H](OC(=O)c2cnon2)[C@@H](N)[C@]1(O)Cl**

bond      length (Å)
N1-C2     1.342
C2=O3     1.225
C2-C4     1.515
C4-S5     1.809
S5-C6     1.831
C6-O7     1.429
O7-C8     1.334
C8=O9     1.203
C8-C10    1.478
C10:C11   1.418
C11:N12   1.300
N12:O13   1.375
O13:N14   1.355
C6-C15    1.528
C15-N16   1.449
C15-C17   1.523
C17-O18   1.364
C17-Cl19  1.830
C17-C4    1.538
N14:C10   1.306

angle      value (degrees)
N1-C2-O3   124.0
N1-C2-C4   118.4
O3-C2-C4   117.6
C2-C4-S5   118.2
C2-C4-C17  108.9
S5-C4-C17  106.4
C4-S5-C6   93.2
S5-C6-O7   112.1
S5-C6-C15  107.9
O7-C6-C15  107.0
C6-O7-C8   115.2
O7-C8-O9   125.2
O7-C8-C10  112.1
O9-C8-C10  122.7

**NC(=O)[C@@H]1S[C@@H](OC(=O)c2cnon2)[C@H](N)[C@]1(O)Cl**

bond      length (Å)
N1-C2     1.342
C2=O3     1.224
C2-C4     1.517
C4-S5     1.813
S5-C6     1.826
C6-O7     1.428
O7-C8     1.333
C8=O9     1.204
C8-C10    1.477
C10:C11   1.418
C11:N12   1.299
N12:O13   1.375
O13:N14   1.356
C6-C15    1.524
C15-N16   1.439
C15-C17   1.527
C17-O18   1.364
C17-Cl19  1.837
C17-C4    1.532
N14:C10   1.306

angle      value (degrees)
N1-C2-O3   124.2
N1-C2-C4   118.2
O3-C2-C4   117.6
C2-C4-S5   117.8
C2-C4-C17  109.4
S5-C4-C17  106.3
C4-S5-C6   93.4
S5-C6-O7   111.3
S5-C6-C15  108.3
O7-C6-C15  106.7
C6-O7-C8   114.4
O7-C8-O9   125.0
O7-C8-C10  112.7
O9-C8-C10  122.3